Computed bonds broken and formed (gas phase, 298.15 K, bond dissociation enthalpies in kJ/mol, machine-learned potential, ±1.9 kJ/mol)

Fc1cocc1Cl + chloromethane (CCl) → methane (C) + Fc1c(Cl)coc1Cl: ΔH -3 kJ/mol
  broken: H-C in Fc1cocc1Cl 510, C-Cl in chloromethane (CCl) 350
  formed: H-C in methane (C) 438, C-Cl in Fc1c(Cl)coc1Cl 425

O=C(O)C=CCF + hydrogen ([H][H]) → hydrogen fluoride (F) + CC=CC(=O)O: ΔH -96 kJ/mol
  broken: F-C in O=C(O)C=CCF 398, H-H in hydrogen ([H][H]) 435
  formed: F-H in hydrogen fluoride (F) 570, C-H in CC=CC(=O)O 359